# Proton affinities of N=CCC=O (computed, isolated molecules, 298.15 K, machine-learned potential, ±1.7 kJ/mol)

ion formed	atom	proton affinity (kJ/mol)
[NH2+]=CCC=O	N	912.9